Calculated geometry and vibrations of CS(=O)(=O)/C=C(/O)Cc1ccc(C#N)cc1, C11H11NO3S (gas phase, Å, at the energy minimum)

27
CS(=O)(=O)/C=C(/O)Cc1ccc(C#N)cc1 C11H11NO3S
O 0.443 -3.067 1.097
H 1.171 1.322 0.234
C -0.229 -1.804 -0.771
H -1.832 2.487 -1.672
C -1.079 0.507 -1.307
H -0.896 -2.666 -0.787
H -2.825 0.781 2.130
C -1.004 -0.557 -0.410
C -2.402 1.761 0.266
O 1.974 -0.249 -1.925
H -0.568 0.437 -2.257
C -3.112 2.956 0.618
N -3.682 3.922 0.907
O 4.099 -0.381 -0.645
C 0.843 -2.100 0.237
H 2.736 -1.805 1.138
H 1.135 -3.233 1.745
H 0.218 -1.684 -1.752
H 2.706 1.222 1.161
C -1.640 -0.451 0.829
C -1.776 1.662 -0.977
H -1.588 -1.274 1.529
C -2.334 0.698 1.171
H 2.670 2.048 -0.421
S 2.673 -0.255 -0.671
C 2.253 1.238 0.174
C 2.045 -1.513 0.357

Vibrational wavenumbers, cm⁻¹: 10, 47, 63, 81, 113, 118, 146, 191, 226, 250, 284, 313, 324, 355, 381, 397, 408, 451, 494, 507, 524, 547, 554, 560, 610, 654, 715, 754, 767, 782, 828, 846, 860, 871, 932, 959, 978, 986, 987, 995, 1043, 1129, 1163, 1182, 1201, 1215, 1219, 1230, 1265, 1312, 1332, 1353, 1361, 1374, 1419, 1447, 1460, 1461, 1481, 1547, 1611, 1658, 1683, 2281, 3056, 3076, 3160, 3162, 3171, 3177, 3185, 3199, 3209, 3213, 3796
Zero-point energy: 128.2 kcal/mol
Entropy at 298.15 K (vibrations below 60 cm^-1 counted as 60): 517.3 J/(mol K)
Rotational constants (GHz): 0.836, 0.290, 0.247